Geometry (calculated, isolated molecules, Å, at the energy minimum)

23
C9H11FO2
C -0.731 -0.221 1.533
C 0.027 3.406 1.626
C 0.092 -2.504 -1.389
O 0.615 -1.814 -2.231
H -0.840 -2.772 0.581
C -0.281 -0.745 0.264
H 0.289 1.949 0.153
H -0.187 -3.866 -3.612
F -0.287 5.564 0.733
H -1.181 -0.932 2.215
C -0.069 2.155 1.154
H 0.094 -5.410 -2.759
C 0.329 -4.353 -2.789
C -0.397 -2.039 -0.078
O -0.120 -3.823 -1.539
H 0.177 -0.082 -0.459
H 1.400 -4.200 -2.901
H 0.899 4.200 -0.156
C 0.628 4.522 0.848
C -0.630 1.067 1.928
H 1.507 4.930 1.347
H -0.333 3.644 2.621
H -1.001 1.327 2.912

Structure: COC(=O)/C=C/C=C\C=C\CF